Computed bonds broken and formed (gas phase, 298.15 K, bond dissociation enthalpies in kJ/mol, machine-learned potential, ±2 kJ/mol):

COCC(=O)CC(=O)[N+](=O)[O-] + Br -> COCC(=O)Br + CC(=O)[N+](=O)[O-]
Broken: C-C in COCC(=O)CC(=O)[N+](=O)[O-] 329, Br-H in Br 365
Formed: C-Br in COCC(=O)Br 290, C-H in CC(=O)[N+](=O)[O-] 405
ΔH = 694 - 695 = -1 kJ/mol

COc1ccc(C(=O)CC(=O)C(F)(F)F)cc1 + [H][H] -> COc1ccccc1 + O=CCC(=O)C(F)(F)F
Broken: C-C in COc1ccc(C(=O)CC(=O)C(F)(F)F)cc1 426, H-H in [H][H] 435
Formed: C-H in COc1ccccc1 476, C-H in O=CCC(=O)C(F)(F)F 376
ΔH = 861 - 852 = 9 kJ/mol